Tautomeric equilibria (calculated, isolated molecules, 298.15 K, ±1.7 kJ/mol):

{"tautomer_a": "N#CCC1C=C(O)OC1", "tautomer_b": "N#CCC1COC(=O)C1", "delta_h_a_to_b_kj_per_mol": -92, "delta_g_a_to_b_kj_per_mol": -91}
{"tautomer_a": "N=C(O)C1COC(=O)C1", "tautomer_b": "NC(=O)C1COC(=O)C1", "delta_h_a_to_b_kj_per_mol": -51, "delta_g_a_to_b_kj_per_mol": -53}
{"tautomer_a": "N=C(O)C1C=C(O)OC1", "tautomer_b": "NC(=O)C1COC(=O)C1", "delta_h_a_to_b_kj_per_mol": -141, "delta_g_a_to_b_kj_per_mol": -143}
{"tautomer_a": "NC(O)=C1C=C(O)OC1", "tautomer_b": "NC(=O)C1COC(=O)C1", "delta_h_a_to_b_kj_per_mol": -180, "delta_g_a_to_b_kj_per_mol": -178}
{"tautomer_a": "NC(O)=C1COC(=O)C1", "tautomer_b": "NC(=O)C1COC(=O)C1", "delta_h_a_to_b_kj_per_mol": -96, "delta_g_a_to_b_kj_per_mol": -96}